Enthalpies of isomers, computed (gas phase, 298.15 K)

**C11H8F2N4O (±0.8 kcal/mol)**

isomer,ΔH relative to the lowest isomer listed (kcal/mol)
O=C(Nc1ncccn1)c1cnccc1C(F)F,0.0
O=C(Nc1cccnc1)c1cc(C(F)F)cnn1,21.5
O=C(CC(F)(F)c1ncccn1)c1cccnn1,34.1

**C8H9NO2 (±0.5 kcal/mol)**

isomer,ΔH relative to the lowest isomer listed (kcal/mol)
CCc1ccc(C(=O)O)nc1,0.0
CCc1ccc(C(=O)O)cn1,0.1
CCc1cc(C(=O)O)ccn1,1.2
CC(=O)Oc1ccc(C)cn1,8.4
COC(=O)c1ccnc(C)c1,10.8
CC(=O)c1ccc(CO)nc1,19.0
COc1ccc(C(C)=O)cn1,20.0
CC(=O)c1ccnc(CO)c1,20.1
CC(=O)c1cc(CO)ccn1,20.8
COc1cc(C(C)=O)ccn1,21.8
COc1ccnc(C(C)=O)c1,24.6
COc1ccc(C(C)=O)nc1,27.2

**C8H11NO3S (±0.2 kcal/mol)**

isomer,ΔH relative to the lowest isomer listed (kcal/mol)
NC(=O)C[C@@H](O)[C@@H](O)c1cccs1,0.0
NC(=O)C[C@@H](O)[C@H](O)c1cccs1,0.7

**C9H19NOSi (±0.2 kcal/mol)**

isomer,ΔH relative to the lowest isomer listed (kcal/mol)
C[Si](C)(C)[C@@H]1N[C@@H]2CC[C@@H]2CO1,0.0
C[Si](C)(C)[C@@H]1N[C@H]2CC[C@H]2CO1,0.2
C[Si](C)(C)[C@@H]1N[C@@H]2CC[C@H]2CO1,9.3
C[Si](C)(C)[C@@H]1N[C@H]2CC[C@@H]2CO1,16.2

**C13H23ClO4S (±0.3 kcal/mol)**

isomer,ΔH relative to the lowest isomer listed (kcal/mol)
CC(C)(CS(C)(=O)=O)[C@@H]1CC[C@H](Cl)[C@H](C(=O)O)CC1,0.0
CC(C)(CS(C)(=O)=O)[C@H]1CC[C@@H](Cl)[C@H](C(=O)O)CC1,0.2
CC(C)(CS(C)(=O)=O)[C@@H]1CC[C@@H](Cl)[C@H](C(=O)O)CC1,0.3
CC(C)(CS(C)(=O)=O)[C@@H]1CC[C@@H](Cl)[C@@H](C(=O)O)CC1,0.3

**C14H13NO (±0.3 kcal/mol)**

isomer,ΔH relative to the lowest isomer listed (kcal/mol)
C(=C\c1ccncc1)/OCc1ccccc1,0.0
C(=C/c1ccncc1)/OCc1ccccc1,0.1